# Enthalpies of isomers, computed (isolated molecules, 298.15 K)

## C11H21N3O2S (±0.3 kcal/mol)

isomer	enthalpy above the lowest of these (kcal/mol)
CC(C)(C(N)=O)[C@H]1C[C@@H]2OCCN[C@@H](N)[C@H]2S1	2.4
CC(C)(C(N)=O)[C@H]1C[C@H]2OCCN[C@@H](N)[C@@H]2S1	0.0
CC(C)(C(N)=O)[C@H]1C[C@@H]2OCCN[C@H](N)[C@H]2S1	0.2
CC(C)(C(N)=O)[C@H]1C[C@H]2OCCN[C@@H](N)[C@H]2S1	0.0

## C14H10ClFO (±0.7 kcal/mol)

isomer	enthalpy above the lowest of these (kcal/mol)
Fc1ccc([C@H]2O[C@@H]2c2ccc(Cl)cc2)cc1	24.1
O=C(Cc1ccc(Cl)cc1)c1ccc(F)cc1	0.0

## C9H14F2 (±0.2 kcal/mol)

isomer	enthalpy above the lowest of these (kcal/mol)
FC(F)[C@H]1CC[C@H]2CCC[C@@H]21	8.5
FC(F)[C@H]1CC[C@H]2CCC[C@H]21	1.3
FC(F)[C@H]1CC[C@@H]2CCC[C@H]21	10.0
FC(F)[C@H]1CC[C@@H]2CCC[C@@H]21	0.0

## C16H25N3O3S2 (±1 kcal/mol)

isomer	enthalpy above the lowest of these (kcal/mol)
CC(=O)NCOc1nc(CCC[C@H]2CCC[C@@H]3CSCS[C@H]23)no1	43.8
O=S(=O)(N[C@H]1COCc2[nH]ncc21)[C@]12CCCCC[C@H]1CSCC2	60.0
O=S(=O)(Nc1nncs1)[C@]12C[C@@H]3CCCCC[C@H]3C[C@H]1CCCO2	56.4
O=S(=O)(NC1CCCC1)[C@]12CC[C@H](CSc3nnco3)C[C@H]1CC2	71.0
NC(=O)[C@H]1CS[C@H]2CC[C@@H](C(=O)N[C@@H]3C[C@H]4SCCC[C@]4(O)N3)[C@H]21	0.0

## C9H14ClN3O5S2 (±0.3 kcal/mol)

isomer	enthalpy above the lowest of these (kcal/mol)
C[C@H](CS(=O)(=O)c1onnc1S(N)(=O)=O)[C@@H]1C[C@@H](Cl)C1	1.0
C[C@H](CS(=O)(=O)c1onnc1S(N)(=O)=O)[C@@H]1C[C@H](Cl)C1	0.0

## C13H11NO3 (±0.3 kcal/mol)

isomer	enthalpy above the lowest of these (kcal/mol)
C#C[C@H]1C(=O)NC(=O)[C@H]1c1ccc(OC)cc1	1.3
C#C[C@H]1C(=O)NC(=O)[C@@H]1c1ccc(OC)cc1	0.0

## C14H14N2O (±0.3 kcal/mol)

isomer	enthalpy above the lowest of these (kcal/mol)
C(=C/c1conn1)/c1ccc2c(c1)CCCC2	2.7
C(=C\c1conn1)/c1ccc2c(c1)CCCC2	0.0

## C10H9F3O (±0.2 kcal/mol)

isomer	enthalpy above the lowest of these (kcal/mol)
O/C(=C/C(F)(F)F)Cc1ccccc1	2.2
O/C(=C\C(F)(F)F)Cc1ccccc1	0.0